Calculated reaction enthalpies from bond strengths (gas phase, 298.15 K, bond dissociation enthalpies in kJ/mol, ±2 kJ/mol):

CC(CC(=O)O)CC1CC1 + S -> SCC1CC1 + CCCC(=O)O; broken C-C in CC(CC(=O)O)CC1CC1 357.6, S-H in S 380.5; formed C-S in SCC1CC1 302.6, C-H in CCCC(=O)O 414.5; ΔH 738.1 - 717.1 = 21.0 kJ/mol